A distorted molecule, computed positions (bohr), relaxed positions (bohr), forces (hartree/bohr, ±0.00018) and work on the way back, half of force times distance (hartree). Atoms in the order of the SMILES, hydrogens last

**C[S@@](=O)C(=O)CCC(=O)Br**

atom	x (bohr)	y (bohr)	z (bohr)	x0 (bohr)	y0 (bohr)	z0 (bohr)	Fx (hartree/bohr)	Fy (hartree/bohr)	Fz (hartree/bohr)	work (hartree)
C1	4.459	-0.098	2.203	4.459	-0.098	2.203	0.0006	0.0007	0.0006	0.0000
S2	2.116	2.123	3.298	2.116	2.123	3.298	0.0021	-0.0028	0.0029	0.0000
O3	2.363	4.463	1.782	2.363	4.463	1.782	-0.0015	0.0003	-0.0018	0.0000
C4	-0.490	0.248	1.905	-0.490	0.248	1.905	0.0199	0.0154	0.0221	0.0000
O5	-1.014	-1.774	2.790	-1.014	-1.774	2.790	0.0005	0.0009	-0.0008	0.0000
C6	-1.814	1.517	-0.264	-1.814	1.517	-0.264	0.0366	0.0105	0.0424	0.0000
C7	-2.986	-0.651	-1.365	-3.326	-0.373	-1.798	-0.1086	0.0544	-0.1304	0.0543
C8	-1.610	-2.226	-3.104	-1.610	-2.226	-3.104	0.0185	-0.0246	0.0206	0.0000
O9	0.623	-2.286	-3.012	0.623	-2.286	-3.012	0.0218	-0.0014	-0.0185	0.0000
Br10	-3.485	-4.685	-5.118	-3.485	-4.685	-5.118	-0.0004	0.0069	0.0020	0.0000
H11	4.352	-0.231	0.155	4.352	-0.231	0.155	-0.0001	-0.0001	-0.0003	0.0000
H12	4.087	-1.913	3.092	4.087	-1.913	3.092	0.0000	0.0000	0.0000	0.0000
H13	6.280	0.646	2.794	6.280	0.646	2.794	-0.0001	-0.0002	-0.0001	0.0000
H14	-0.413	2.523	-1.391	-0.413	2.523	-1.391	-0.0014	-0.0041	-0.0029	0.0000
H15	-3.044	2.972	0.531	-3.044	2.972	0.531	-0.0048	-0.0053	-0.0034	0.0000
H16	-4.616	-1.463	-0.619	-4.616	-1.463	-0.619	-0.0180	-0.0185	0.0254	0.0000
H17	-4.462	0.555	-3.246	-4.462	0.555	-3.246	0.0349	-0.0320	0.0423	0.0000

Sum of the work: 0.0543 hartree. Energy above the relaxed shape: 0.0693 hartree